Binding of pairs of molecules, calculated (gas phase, best geometry found, against the relaxed molecules far apart, from a machine-learned potential, ±0.4 kJ/mol)

| pair | binding energy (kJ/mol) |
| --- | --- |
| OCC/C=N/O with ClC(Cl)Cl | 17 |
| C=C/C=C/Br with CNC(C)=O | 24 |
| CC(=O)NCCl with CC=O | 29 |
| C=C(C)COC with O=c1cccc[nH]1 | 42 |
| C=CC[C@@H]1CN1 with OC=O | 56 |
| C[NH3+] with Cc1ccccc1 | 80 |